**Calculated bonds broken and formed (gas phase, 298.15 K, bond dissociation enthalpies in kJ/mol, machine-learned potential, ±2 kJ/mol)**

CC1CCC(C(=O)O)CC1 + hydrogen fluoride, F -> O=C(O)F + methylcyclohexane, CC1CCCCC1; broken C-C in CC1CCC(C(=O)O)CC1 385, F-H in hydrogen fluoride, F 570; formed C-F in O=C(O)F 509, C-H in methylcyclohexane, CC1CCCCC1 414; ΔH 955 - 923 = 32 kJ/mol

CN(C)c1cscc1Cc1ccccc1 + ammonia, N -> Nc1cscc1Cc1ccccc1 + dimethylamine, CNC; broken C-N in CN(C)c1cscc1Cc1ccccc1 402, N-H in ammonia, N 449; formed C-N in Nc1cscc1Cc1ccccc1 443, N-H in dimethylamine, CNC 393; ΔH 851 - 836 = 15 kJ/mol

O=C(O)c1coc(C(=O)O)n1 + hydrogen peroxide, OO -> O=C(O)c1coc(O)n1 + O=C(O)O; broken C-C in O=C(O)c1coc(C(=O)O)n1 452, O-O in hydrogen peroxide, OO 210; formed C-O in O=C(O)c1coc(O)n1 513, C-O in O=C(O)O 465; ΔH 662 - 978 = -316 kJ/mol

C#CCN(C)C(=O)CCl + chlorine, ClCl -> chloroacetylene, C#CCl + CN(CCl)C(=O)CCl; broken C-C in C#CCN(C)C(=O)CCl 483, Cl-Cl in chlorine, ClCl 242; formed C-Cl in chloroacetylene, C#CCl 459, C-Cl in CN(CCl)C(=O)CCl 328; ΔH 725 - 787 = -62 kJ/mol